Reaction enthalpies from bond strengths, computed (gas phase, 298.15 K, bond dissociation enthalpies in kcal/mol, ±0.5 kcal/mol):

FCN=C=S + methane, C → CN=C=S + fluoromethane, CF; broken N-C in FCN=C=S 75.2, C-H in methane, C 104.7; formed N-C in CN=C=S 73.0, C-H in fluoromethane, CF 101.0; ΔH 179.9 - 174.0 = 5.9 kcal/mol

CC(C)(C)CC(=O)F + hydrogen peroxide, OO → CC(C)(O)CC(=O)F + methanol, CO; broken C-C in CC(C)(C)CC(=O)F 87.0, O-O in hydrogen peroxide, OO 50.1; formed C-O in CC(C)(O)CC(=O)F 97.7, C-O in methanol, CO 91.8; ΔH 137.1 - 189.5 = -52.4 kcal/mol